Isomers of C10H20BrN2O3P, computed (gas phase, 298.15 K, ±1.1 kJ/mol):

| isomer | enthalpy above the lowest of these (kJ/mol) |
| --- | --- |
| C[C@H](O)O/C(=N/O)[C@@H](CP(C)C)C1(Br)CNC1 | 0.0 |
| C[C@H](O)O/C(=N\O)[C@@H](CP(C)C)C1(Br)CNC1 | 0.9 |
| C[C@H](O)O/C(=N/O)[C@H](CP(C)C)C1(Br)CNC1 | 1.4 |
| C[C@H](O)O/C(=N\O)[C@H](CP(C)C)C1(Br)CNC1 | 17.4 |